**Bond strengths, calculated (gas phase, 298.15 K, from a machine-learned potential, ±0.02 eV)**

CC(C)C1CCC(C=O)C1:

bond,radicals formed,bond dissociation enthalpy (eV)
C-C,[CH3] + C[CH]C1CCC(C=O)C1,3.833
C-C,C[CH]C + O=CC1C[CH]CC1,3.688
C-C,CC(C)C1C[CH]CC1 + [CH]=O,3.503
C-H,[CH2]C(C)C1CCC(C=O)C1 + [H],4.430
C-H,C[C](C)C1CCC(C=O)C1 + [H],4.240
C-H,CC(C)[C]1CCC(C=O)C1 + [H],4.154
C-H,CC(C)C1[CH]CC(C=O)C1 + [H],4.246
C-H,CC(C)C1C[CH]C(C=O)C1 + [H],4.178
C-H,CC(C)C1CC[C](C=O)C1 + [H],3.713
C-H,CC(C)C1CCC([C]=O)C1 + [H],3.876
C-H,CC(C)C1[CH]C(C=O)CC1 + [H],4.218

CC(C)C1CCC(CN)C1:

bond,radicals formed,bond dissociation enthalpy (eV)
C-C,[CH3] + C[CH]C1CCC(CN)C1,3.838
C-C,C[CH]C + NCC1C[CH]CC1,3.655
C-C,CC(C)C1C[CH]CC1 + [CH2]N,3.416
C-N,[CH2]C1CCC(C(C)C)C1 + [NH2],3.706
C-H,[CH2]C(C)C1CCC(CN)C1 + [H],4.414
C-H,C[C](C)C1CCC(CN)C1 + [H],4.234
C-H,CC(C)[C]1CCC(CN)C1 + [H],4.138
C-H,CC(C)C1[CH]CC(CN)C1 + [H],4.189
C-H,CC(C)C1C[CH]C(CN)C1 + [H],4.180
C-H,CC(C)C1CC[C](CN)C1 + [H],4.128
C-H,CC(C)C1CCC([CH]N)C1 + [H],3.998
N-H,CC(C)C1CCC(C[NH])C1 + [H],4.310
C-H,CC(C)C1[CH]C(CN)CC1 + [H],4.198

CC(C)C1CCC(CO)C1:

bond,radicals formed,bond dissociation enthalpy (eV)
C-C,[CH3] + C[CH]C1CCC(CO)C1,3.828
C-C,C[CH]C + OCC1C[CH]CC1,3.661
C-C,CC(C)C1C[CH]CC1 + [CH2]O,3.605
C-O,[CH2]C1CCC(C(C)C)C1 + [OH],4.081
C-H,[CH2]C(C)C1CCC(CO)C1 + [H],4.415
C-H,C[C](C)C1CCC(CO)C1 + [H],4.238
C-H,CC(C)[C]1CCC(CO)C1 + [H],4.144
C-H,CC(C)C1[CH]CC(CO)C1 + [H],4.195
C-H,CC(C)C1C[CH]C(CO)C1 + [H],4.183
C-H,CC(C)C1CC[C](CO)C1 + [H],4.133
C-H,CC(C)C1CCC([CH]O)C1 + [H],4.125
O-H,CC(C)C1CCC(C[O])C1 + [H],4.537
C-H,CC(C)C1[CH]C(CO)CC1 + [H],4.178

CC(C)C1CCC(Cl)C1:

bond,radicals formed,bond dissociation enthalpy (eV)
C-C,[CH3] + C[CH]C1CCC(Cl)C1,3.837
C-C,C[CH]C + ClC1C[CH]CC1,3.670
C-Cl,CC(C)C1C[CH]CC1 + [Cl],3.607
C-H,[CH2]C(C)C1CCC(Cl)C1 + [H],4.423
C-H,C[C](C)C1CCC(Cl)C1 + [H],4.223
C-H,CC(C)[C]1CCC(Cl)C1 + [H],4.135
C-H,CC(C)C1[CH]CC(Cl)C1 + [H],4.209
C-H,CC(C)C1C[CH]C(Cl)C1 + [H],4.136
C-H,CC(C)C1CC[C](Cl)C1 + [H],4.111
C-H,CC(C)C1[CH]C(Cl)CC1 + [H],4.149

CC(C)C1CCC(N)C1:

bond,radicals formed,bond dissociation enthalpy (eV)
C-C,[CH3] + C[CH]C1CCC(N)C1,3.832
C-C,C[CH]C + NC1C[CH]CC1,3.660
C-N,CC(C)C1C[CH]CC1 + [NH2],3.623
C-H,[CH2]C(C)C1CCC(N)C1 + [H],4.411
C-H,C[C](C)C1CCC(N)C1 + [H],4.240
C-H,CC(C)[C]1CCC(N)C1 + [H],4.135
C-H,CC(C)C1[CH]CC(N)C1 + [H],4.200
C-H,CC(C)C1C[CH]C(N)C1 + [H],4.269
C-H,CC(C)C1CC[C](N)C1 + [H],3.900
N-H,CC(C)C1CCC([NH])C1 + [H],4.335
C-H,CC(C)C1[CH]C(N)CC1 + [H],4.224

CC(C)C1CCC(Oc2ccccc2)C1:

bond,radicals formed,bond dissociation enthalpy (eV)
C-C,[CH3] + C[CH]C1CCC(Oc2ccccc2)C1,3.834
C-C,C[CH]C + [CH]1CCC(Oc2ccccc2)C1,3.687
C-O,CC(C)C1C[CH]CC1 + [O]c1ccccc1,2.885
C-O,CC(C)C1CCC([O])C1 + [c]1ccccc1,4.408
C-H,[CH2]C(C)C1CCC(Oc2ccccc2)C1 + [H],4.415
C-H,C[C](C)C1CCC(Oc2ccccc2)C1 + [H],4.242
C-H,CC(C)[C]1CCC(Oc2ccccc2)C1 + [H],4.143
C-H,CC(C)C1[CH]CC(Oc2ccccc2)C1 + [H],4.229
C-H,CC(C)C1C[CH]C(Oc2ccccc2)C1 + [H],4.237
C-H,CC(C)C1CC[C](Oc2ccccc2)C1 + [H],4.135
C-H,CC(C)C1CCC(Oc2[c]cccc2)C1 + [H],4.878
C-H,CC(C)C1CCC(Oc2c[c]ccc2)C1 + [H],4.876
C-H,CC(C)C1CCC(Oc2cc[c]cc2)C1 + [H],4.927
C-H,CC(C)C1[CH]C(Oc2ccccc2)CC1 + [H],4.249

CC(C)C1CCC(S(C)(=O)=O)C1:

bond,radicals formed,bond dissociation enthalpy (eV)
C-C,[CH3] + C[CH]C1CCC(S(C)(=O)=O)C1,3.829
C-C,C[CH]C + CS(=O)(=O)C1C[CH]CC1,3.741
C-S,CC(C)C1C[CH]CC1 + C[S](=O)=O,3.073
C-S,CC(C)C1CCC([S](=O)=O)C1 + [CH3],3.095
C-H,[CH2]C(C)C1CCC(S(C)(=O)=O)C1 + [H],4.418
C-H,C[C](C)C1CCC(S(C)(=O)=O)C1 + [H],4.214
C-H,CC(C)[C]1CCC(S(C)(=O)=O)C1 + [H],4.190
C-H,CC(C)C1[CH]CC(S(C)(=O)=O)C1 + [H],4.266
C-H,CC(C)C1C[CH]C(S(C)(=O)=O)C1 + [H],4.172
C-H,CC(C)C1CC[C](S(C)(=O)=O)C1 + [H],4.177
C-H,[CH2]S(=O)(=O)C1CCC(C(C)C)C1 + [H],4.529
C-H,CC(C)C1[CH]C(S(C)(=O)=O)CC1 + [H],4.214

CC1CCC(C#N)C1:

bond,radicals formed,bond dissociation enthalpy (eV)
C-C,[CH3] + N#CC1C[CH]CC1,3.750
C-C,CC1C[CH]CC1 + [C]#N,5.105
C-H,[CH2]C1CCC(C#N)C1 + [H],4.408
C-H,C[C]1CCC(C#N)C1 + [H],4.113
C-H,CC1[CH]CC(C#N)C1 + [H],4.208
C-H,CC1C[CH]C(C#N)C1 + [H],4.224
C-H,CC1CC[C](C#N)C1 + [H],3.826
C-H,CC1[CH]C(C#N)CC1 + [H],4.249